## Isomers of C12H16O3 (calculated, isolated molecules, 298.15 K, ±0.7 kcal/mol)

| isomer | enthalpy above the lowest of these (kcal/mol) |
| --- | --- |
| COc1ccc(CC(=O)OC(C)C)cc1 | 6.6 |
| COc1ccc(C[C@H](C)OC(C)=O)cc1 | 5.3 |
| CC(C)(C)CC(=O)C(=O)Cc1ccco1 | 24.7 |
| COc1ccc(CC(=O)CCCO)cc1 | 21.2 |
| C[C@H](CC1CC1)OC(=O)Cc1ccco1 | 33.7 |
| COc1ccc(/C=C\OCCCO)cc1 | 42.1 |
| CC(C)(C)/C(O)=C/C(=O)Cc1ccco1 | 18.5 |
| C[C@H](CCc1ccccc1)OC(=O)CO | 0.0 |